Bonds broken and formed, calculated (gas phase, 298.15 K, bond dissociation enthalpies in kJ/mol, ±2 kJ/mol):

CSc1cccc(NC(C)=O)c1 + hydrogen sulfide, S → methanethiol, CS + CC(=O)Nc1cccc(S)c1; broken C-S in CSc1cccc(NC(C)=O)c1 284.5, S-H in hydrogen sulfide, S 380.5; formed C-S in methanethiol, CS 311.1, S-H in CC(=O)Nc1cccc(S)c1 337.6; ΔH 665.0 - 648.7 = 16.3 kJ/mol

C=CCC(=O)c1cccc(C(N)=O)c1 + hydrogen peroxide, OO → vinyl alcohol, C=CO + NC(=O)c1cccc(C(=O)CO)c1; broken C-C in C=CCC(=O)c1cccc(C(N)=O)c1 394.9, O-O in hydrogen peroxide, OO 209.5; formed C-O in vinyl alcohol, C=CO 458.8, C-O in NC(=O)c1cccc(C(=O)CO)c1 377.1; ΔH 604.4 - 835.9 = -231.5 kJ/mol

O=C(C[SiH3])CC(O)O + hydrogen chloride, Cl → O=C(C[SiH3])CCl + OCO; broken C-C in O=C(C[SiH3])CC(O)O 369.9, Cl-H in hydrogen chloride, Cl 431.1; formed C-Cl in O=C(C[SiH3])CCl 318.5, C-H in OCO 411.2; ΔH 801.0 - 729.7 = 71.3 kJ/mol

CC(=O)CS(C)=O + chlorine, ClCl → CS(=O)CC(=O)Cl + chloromethane, CCl; broken C-C in CC(=O)CS(C)=O 363.0, Cl-Cl in chlorine, ClCl 242.0; formed C-Cl in CS(=O)CC(=O)Cl 345.2, C-Cl in chloromethane, CCl 349.7; ΔH 605.0 - 694.9 = -89.9 kJ/mol